Enthalpies of homolysis (calculated, gas phase, 298.15 K, ±0.5 kcal/mol)

CSc1nsc(N)n1

bond: radicals formed | enthalpy of homolysis (kcal/mol)
C-S: methyl radical, [CH3] + Nc1nc([S])ns1 | 74.5
C-S: C[S] + Nc1n[c]ns1 | 89.2
C-N: CSc1n[c]sn1 + amino radical, [NH2] | 109.1
C-H: [CH2]Sc1nsc(N)n1 + hydrogen atom, [H] | 95.5
N-H: CSc1nsc([NH])n1 + hydrogen atom, [H] | 93.0

CSc1nsnc1NO

C-S: methyl radical, [CH3] + ONc1nsnc1[S] | 68.6
C-S: C[S] + ONc1[c]nsn1 | 89.5
C-N: CSc1[c]nsn1 + [NH]O | 86.8
N-O: CSc1nsnc1[NH] + hydroxyl radical, [OH] | 48.0
C-H: [CH2]Sc1nsnc1NO + hydrogen atom, [H] | 95.4
N-H: CSc1nsnc1[N]O + hydrogen atom, [H] | 75.8
O-H: CSc1nsnc1N[O] + hydrogen atom, [H] | 74.1